## Electron affinities of radicals (computed, isolated molecules, 298.15 K, ±0.5 kcal/mol)

radical                 anion                    electron affinity (kcal/mol)
[CH2]C(=O)OCNCC         [CH2-]C(=O)OCNCC         43.4
N#C[CH]C(F)c1ccc(F)cc1  N#C[CH-]C(F)c1ccc(F)cc1  55.2
O=C([CH]Br)NCC1CC1      O=C([CH-]Br)NCC1CC1      42.6
O=C(CBr)[N]CC1CC1       O=C(CBr)[N-]CC1CC1       71.6
[CH2]C(=O)NCC(=O)Br     [CH2-]C(=O)NCC(=O)Br     47.7
CC(=O)[N]CC(=O)Br       CC(=O)[N-]CC(=O)Br       78.7
CC(=O)N[CH]C(=O)Br      CC(=O)N[CH-]C(=O)Br      59.8